Computed reaction enthalpies from bond strengths (gas phase, 298.15 K, bond dissociation enthalpies in kJ/mol, ±2 kJ/mol)

N#CN1CCOC(Br)C1 + [H][H] → Br + N#CN1CCOCC1; broken Br-C in N#CN1CCOC(Br)C1 287.7, H-H in [H][H] 435.4; formed Br-H in Br 364.7, C-H in N#CN1CCOCC1 408.6; ΔH 723.1 - 773.3 = -50.2 kJ/mol

CCC(O)CBr + Cl → CCl + CC(O)CBr; broken C-C in CCC(O)CBr 379.3, Cl-H in Cl 431.1; formed C-Cl in CCl 349.7, C-H in CC(O)CBr 429.8; ΔH 810.4 - 779.5 = 30.9 kJ/mol

C#CC=C=O + OO → O=C=CO + C#CO; broken C-C in C#CC=C=O 537.9, O-O in OO 209.5; formed C-O in O=C=CO 364.4, C-O in C#CO 512.3; ΔH 747.4 - 876.7 = -129.3 kJ/mol

CC(=O)NC1CC(C(C)C)CCC1=O + OO → CC(=O)NC1CC(O)CCC1=O + CC(C)O; broken C-C in CC(=O)NC1CC(C(C)C)CCC1=O 360.2, O-O in OO 209.5; formed C-O in CC(=O)NC1CC(O)CCC1=O 403.9, C-O in CC(C)O 398.9; ΔH 569.7 - 802.8 = -233.1 kJ/mol

N#CCC1C(=O)OCC1c1cccs1 + ClCl → Cl + N#CCC1C(=O)OCC1c1ccc(Cl)s1; broken H-C in N#CCC1C(=O)OCC1c1cccs1 493.2, Cl-Cl in ClCl 242.0; formed H-Cl in Cl 431.1, C-Cl in N#CCC1C(=O)OCC1c1ccc(Cl)s1 408.6; ΔH 735.2 - 839.7 = -104.5 kJ/mol

O=C(O)c1cc([N+](=O)[O-])on1 + N → N[N+](=O)[O-] + O=C(O)c1ccon1; broken N-C in O=C(O)c1cc([N+](=O)[O-])on1 289.1, N-H in N 448.6; formed N-N in N[N+](=O)[O-] 215.4, C-H in O=C(O)c1ccon1 501.5; ΔH 737.7 - 716.9 = 20.8 kJ/mol